# Calculated heats of reaction (gas phase, 298.15 K, ±0.04 eV)

reaction: type; ΔH (eV)
FCN1CCCC(S)C1 + chlorine, ClCl ⇌ FCN1CC(S)CC(Cl)C1 + hydrogen chloride, Cl: chlorination of a saturated carbon; -1.333
FCN1CCCC(S)C1 + chlorine, ClCl ⇌ FCN1CC(S)CCC1Cl + hydrogen chloride, Cl: chlorination of a saturated carbon; -1.408
C=C(COC=CC(F)F)c1ccc([N+](=O)[O-])cc1 + 1,3-butadiene, C=CC=C ⇌ O=[N+]([O-])c1ccc(C2(COC=CC(F)F)CC=CCC2)cc1: Diels-Alder reaction with 1,3-butadiene; -1.690
C=C(COC=CC(F)F)c1ccc([N+](=O)[O-])cc1 + nitric acid, O[N+](=O)[O-] ⇌ C=C(COC=CC(F)F)c1ccc([N+](=O)[O-])cc1[N+](=O)[O-] + water, O: nitration of the aromatic ring with nitric acid; -1.020
C=C(COC=CC(F)F)c1ccc([N+](=O)[O-])cc1 + chlorine, ClCl ⇌ C=C(COC=CC(F)F)c1ccc([N+](=O)[O-])c(Cl)c1 + hydrogen chloride, Cl: chlorination of the aromatic ring; -0.971
C=C(COC=CC(F)F)c1ccc([N+](=O)[O-])cc1 + hydrogen bromide, Br ⇌ C=C(COC(Br)CC(F)F)c1ccc([N+](=O)[O-])cc1: addition of hydrogen bromide to the C=C bond; -0.804
C=C(COC=CC(F)F)c1ccc([N+](=O)[O-])cc1 + methane, C ⇌ C=C(COC=CC)c1ccc([N+](=O)[O-])cc1 + FCF: exchange of groups with methane; 0.326
C=C(COC=CC(F)F)c1ccc([N+](=O)[O-])cc1 + nitric acid, O[N+](=O)[O-] ⇌ C=C(COC=CC(F)F)c1ccc([N+](=O)[O-])c([N+](=O)[O-])c1 + water, O: nitration of the aromatic ring with nitric acid; -0.821
C=C(COC=CC(F)F)c1ccc([N+](=O)[O-])cc1 + hydrogen chloride, Cl ⇌ C=C(COC(Cl)CC(F)F)c1ccc([N+](=O)[O-])cc1: addition of hydrogen chloride to the C=C bond; -0.708
C=C(COC=CC(F)F)c1ccc([N+](=O)[O-])cc1 + hydrogen, [H][H] ⇌ C=C(COCCC(F)F)c1ccc([N+](=O)[O-])cc1: hydrogenation of the C=C bond; -1.200
CC(C)(C)c1c[nH]c(Cl)n1 + chlorine, ClCl ⇌ CC(C)(C)c1nc(Cl)[nH]c1Cl + hydrogen chloride, Cl: chlorination of the aromatic ring; -1.043
CC(C)(C)c1c[nH]c(Cl)n1 + chlorine, ClCl ⇌ CC(C)(CCl)c1c[nH]c(Cl)n1 + hydrogen chloride, Cl: chlorination of a saturated carbon; -1.265
CC(C)(C)c1c[nH]c(Cl)n1 + methane, C ⇌ isobutane, CC(C)C + Cc1c[nH]c(Cl)n1: exchange of groups with methane; 0.226
CC(C)(C)c1c[nH]c(Cl)n1 + nitric acid, O[N+](=O)[O-] ⇌ CC(C)(C)c1nc(Cl)[nH]c1[N+](=O)[O-] + water, O: nitration of the aromatic ring with nitric acid; -1.108
O=[N+]([O-])c1ccc2nc([N+](=O)[O-])[nH]c2c1 + chlorine, ClCl ⇌ O=[N+]([O-])c1nc2cc(Cl)c([N+](=O)[O-])cc2[nH]1 + hydrogen chloride, Cl: chlorination of the aromatic ring; -0.891
O=[N+]([O-])c1ccc2nc([N+](=O)[O-])[nH]c2c1 + nitric acid, O[N+](=O)[O-] ⇌ O=[N+]([O-])c1cc([N+](=O)[O-])c2nc([N+](=O)[O-])[nH]c2c1 + water, O: nitration of the aromatic ring with nitric acid; -0.901
O=[N+]([O-])c1ccc2nc([N+](=O)[O-])[nH]c2c1 + nitric acid, O[N+](=O)[O-] ⇌ O=[N+]([O-])c1nc2cc([N+](=O)[O-])c([N+](=O)[O-])cc2[nH]1 + water, O: nitration of the aromatic ring with nitric acid; -0.762
O=[N+]([O-])c1ccc2nc([N+](=O)[O-])[nH]c2c1 + 3 hydrogen, [H][H] ⇌ Nc1nc2ccc([N+](=O)[O-])cc2[nH]1 + 2 water, O: reduction of the nitro group with hydrogen; -5.288
O=[N+]([O-])c1ccc2nc([N+](=O)[O-])[nH]c2c1 + chlorine, ClCl ⇌ O=[N+]([O-])c1nc2ccc([N+](=O)[O-])c(Cl)c2[nH]1 + hydrogen chloride, Cl: chlorination of the aromatic ring; -0.954
O=[N+]([O-])c1ccc2nc([N+](=O)[O-])[nH]c2c1 + 3 hydrogen, [H][H] ⇌ Nc1ccc2nc([N+](=O)[O-])[nH]c2c1 + 2 water, O: reduction of the nitro group with hydrogen; -4.811